**Electron affinities of radicals (computed, gas phase, 298.15 K, ±2 kJ/mol)**

radical	anion	electron affinity (kJ/mol)
C=Cc1cccc(C(=O)[CH]C(N)=O)c1	C=Cc1cccc(C(=O)[CH-]C(N)=O)c1	292
C=Cc1cccc(C(=O)CC([NH])=O)c1	C=Cc1cccc(C(=O)CC([NH-])=O)c1	317
[NH]Cc1cccc(OCN)c1	[NH-]Cc1cccc(OCN)c1	115
NC(F)C(=O)[N]CBr	NC(F)C(=O)[N-]CBr	359
[NH]C(=O)C1(Cl)CCNC1	[NH-]C(=O)C1(Cl)CCNC1	314
[C]#CC(Oc1cnns1)(C(=O)N[Si](C)(C)C)c1nnon1	[C-]#CC(Oc1cnns1)(C(=O)N[Si](C)(C)C)c1nnon1	448
C#CC(Oc1cnns1)(C(=O)[N][Si](C)(C)C)c1nnon1	C#CC(Oc1cnns1)(C(=O)[N-][Si](C)(C)C)c1nnon1	392
COC(=O)[CH]OC(=O)Cc1ccccc1	COC(=O)[CH-]OC(=O)Cc1ccccc1	173
COC(=O)COC(=O)[CH]c1ccccc1	COC(=O)COC(=O)[CH-]c1ccccc1	212
[NH]c1cncc(Cc2ccccc2)c1	[NH-]c1cncc(Cc2ccccc2)c1	190
CC(N)CC[S]	CC(N)CC[S-]	209
CC(Br)CC[S]	CC(Br)CC[S-]	226